Reaction enthalpies from bond strengths, computed (isolated molecules, 298.15 K, bond dissociation enthalpies in kJ/mol, ±2 kJ/mol):

COC(=O)CCC(C)C(C)(C)C + N → CN + COC(=O)CCC(C)C(C)C: ΔH 50 kJ/mol
  broken: C-C in COC(=O)CCC(C)C(C)(C)C 352, N-H in N 449
  formed: C-N in CN 352, C-H in COC(=O)CCC(C)C(C)C 399